Isomers of C7H13ClN2O2 (calculated, gas phase, 298.15 K, from a machine-learned potential, ±0.2 kcal/mol)

| isomer | enthalpy above the lowest of these (kcal/mol) |
| --- | --- |
| CO[C@@H]1CN(/C=N/O)C[C@@]1(C)Cl | 0.0 |
| CO[C@@H]1CN(/C=N/O)C[C@]1(C)Cl | 1.8 |
| CO[C@@H]1CN(/C=N\O)C[C@]1(C)Cl | 2.8 |
| CO[C@@H]1CN(/C=N\O)C[C@@]1(C)Cl | 0.7 |